Reaction thermochemistry, calculated (gas phase, 298.15 K, ±0.8 kcal/mol):

reaction                                                                                    type                                reaction enthalpy (kcal/mol)  Gibbs energy of reaction (kcal/mol)
CN(C)N1CCN(C(N)=O)CC1 + water, O ⇌ CN(C)N1CCN(C(=O)O)CC1 + ammonia, N                       hydrolysis of the C(=O)-N bond      -2.1                          -2.2
CN(C)N1CCN(C(N)=O)CC1 + chlorine, ClCl ⇌ CN(CCl)N1CCN(C(N)=O)CC1 + hydrogen chloride, Cl    chlorination of a saturated carbon  -33.0                         -32.5
CN(C)N1CCN(C(N)=O)CC1 + chlorine, ClCl ⇌ CN(C)N1CCN(C(N)=O)C(Cl)C1 + hydrogen chloride, Cl  chlorination of a saturated carbon  -33.6                         -33.0